Calculated bond dissociation enthalpies of COCCC=C[N+](=O)[O-] (isolated molecules, 298.15 K, machine-learned potential, ±0.5 kcal/mol)

bond: radicals formed; bond dissociation enthalpy (kcal/mol)
- C-O: [CH3] + [O]CCC=C[N+](=O)[O-]; 84.8
- C-O: C[O] + [CH2]CC=C[N+](=O)[O-]; 86.5
- C-C: [CH2]OC + [CH2]C=C[N+](=O)[O-]; 71.5
- C-C: [CH2]COC + [CH]=C[N+](=O)[O-]; 105.6
- C-H: [CH2]OCCC=C[N+](=O)[O-] + [H]; 96.8
- C-H: CO[CH]CC=C[N+](=O)[O-] + [H]; 95.0
- C-H: COC[CH]C=C[N+](=O)[O-] + [H]; 85.4
- C-H: COCC[C]=C[N+](=O)[O-] + [H]; 109.7
- C-H: COCCC=[C][N+](=O)[O-] + [H]; 116.7
- C-N: [CH]=CCCOC + O=[N+][O-]; 72.9